## Vibrations (computed, gas phase, harmonic)

### O=[N+]([O-])[C@H]1CO[C@H](OP(=O)(O)O)C1, C4H8NO7P

Vibrational wavenumbers, cm⁻¹: 23, 31, 51, 83, 130, 156, 199, 212, 290, 308, 331, 351, 361, 423, 437, 473, 490, 604, 645, 713, 758, 773, 837, 879, 910, 949, 957, 967, 983, 994, 1041, 1058, 1082, 1100, 1112, 1157, 1224, 1271, 1313, 1321, 1333, 1355, 1367, 1385, 1397, 1426, 1480, 1515, 1619, 3088, 3097, 3135, 3154, 3164, 3175, 3826, 3855
Zero-point energy: 94.9 kcal/mol
Entropy at 298.15 K (vibrations below 60 cm^-1 counted as 60): 473.4 J/(mol K)
Rotational constants (GHz): 1.954, 0.368, 0.362

### C=CC(=O)CC(=O)C(F)F, C6H6F2O2

Vibrational wavenumbers, cm⁻¹: 34, 49, 73, 127, 138, 209, 258, 320, 412, 436, 472, 497, 551, 587, 670, 739, 799, 878, 971, 981, 1002, 1022, 1120, 1138, 1176, 1216, 1260, 1305, 1355, 1378, 1404, 1448, 1455, 1668, 1734, 1806, 3064, 3126, 3128, 3160, 3193, 3252
Zero-point energy: 70.9 kcal/mol
Entropy at 298.15 K (vibrations below 60 cm^-1 counted as 60): 420.2 J/(mol K)
Rotational constants (GHz): 2.566, 0.773, 0.716

### FC(F)C(F)(F)c1cc(O[C@H]2CC[C@@H]3CCCCCC[C@H]3C2)cs1, C18H24F4OS

Vibrational wavenumbers, cm⁻¹: 13, 14, 38, 52, 66, 78, 94, 106, 138, 148, 177, 187, 202, 216, 226, 253, 265, 274, 279, 294, 327, 339, 362, 364, 374, 395, 441, 464, 481, 490, 501, 526, 538, 560, 568, 603, 632, 636, 700, 712, 727, 738, 746, 759, 807, 824, 833, 860, 862, 883, 897, 914, 932, 944, 958, 964, 994, 1018, 1028, 1036, 1053, 1064, 1076, 1103, 1116, 1127, 1136, 1139, 1142, 1144, 1156, 1171, 1184, 1186, 1205, 1212, 1225, 1227, 1240, 1258, 1275, 1283, 1300, 1318, 1318, 1322, 1339, 1341, 1346, 1351, 1372, 1378, 1380, 1382, 1387, 1393, 1396, 1401, 1403, 1411, 1420, 1422, 1440, 1480, 1484, 1486, 1488, 1491, 1497, 1504, 1507, 1512, 1520, 1610, 2987, 3003, 3015, 3020, 3022, 3026, 3029, 3034, 3036, 3037, 3046, 3050, 3051, 3056, 3064, 3070, 3078, 3080, 3084, 3087, 3102, 3114, 3236, 3262
Zero-point energy: 251.0 kcal/mol
Entropy at 298.15 K (vibrations below 60 cm^-1 counted as 60): 650.2 J/(mol K)
Rotational constants (GHz): 0.343, 0.117, 0.103